**Computed conformers (gas phase, atoms numbered as in the SMILES, hydrogens last, machine-learned potential, ±0.4 kJ/mol)**

CC(C)[C@@H]1C[C@@H]1/C=C/[SiH3]:

| conformer | shape | ΔE (kJ/mol) |
| --- | --- | --- |
| 1 | C1-C2-C4-C5 -87°; C5-C6-C7-C8 148° | 0.0 |
| 2 | C1-C2-C4-C5 153°; C5-C6-C7-C8 7° | 3.8 |
| 3 | C1-C2-C4-C5 -128°; C5-C6-C7-C8 147° | 14.3 |
| 4 | C1-C2-C4-C5 20°; C5-C6-C7-C8 156° | 14.8 |
| 5 | C1-C2-C4-C5 143°; C5-C6-C7-C8 22° | 19.5 |

CC(C)[C@@H]1C[C@@H]1/C=C\[SiH3]:

| conformer | shape | ΔE (kJ/mol) |
| --- | --- | --- |
| 1 | C1-C2-C4-C5 151°; C5-C6-C7-C8 152° | 0.0 |
| 2 | C1-C2-C4-C5 -79°; C5-C6-C7-C8 42° | 6.4 |
| 3 | C1-C2-C4-C5 22°; C5-C6-C7-C8 167° | 14.1 |
| 4 | C1-C2-C4-C5 -112°; C5-C6-C7-C8 -171° | 15.7 |
| 5 | C1-C2-C4-C5 -110°; C5-C6-C7-C8 48° | 18.2 |

CC(C)[C@@H]1C[C@H]1/C=C/[SiH3]:

| conformer | shape | ΔE (kJ/mol) |
| --- | --- | --- |
| 1 | C1-C2-C4-C5 -84°; C5-C6-C7-C8 -6° | 0.0 |
| 2 | C1-C2-C4-C5 -83°; C5-C6-C7-C8 81° | 0.9 |
| 3 | C1-C2-C4-C5 151°; C5-C6-C7-C8 1° | 5.9 |
| 4 | C1-C2-C4-C5 162°; C5-C6-C7-C8 86° | 7.6 |

CC(C)[C@@H]1C[C@H]1/C=C\[SiH3]:

| conformer | shape | ΔE (kJ/mol) |
| --- | --- | --- |
| 1 | C1-C2-C4-C5 151°; C5-C6-C7-C8 -150° | 0.0 |
| 2 | C1-C2-C4-C5 152°; C5-C6-C7-C8 -150° | 5.8 |
| 3 | C1-C2-C4-C5 -83°; C5-C6-C7-C8 -42° | 8.9 |
| 4 | C1-C2-C4-C5 -80°; C5-C6-C7-C8 114° | 13.4 |
| 5 | C1-C2-C4-C5 33°; C5-C6-C7-C8 -40° | 15.2 |

CCC[P@@](C)c1ccccc1:

| conformer | shape | ΔE (kJ/mol) |
| --- | --- | --- |
| 1 | C1-C2-C3-P4 -177°; C2-C3-P4-C5 -174°; C3-P4-C6-C7 128° | 0.0 |
| 2 | C1-C2-C3-P4 -66°; C2-C3-P4-C5 -173°; C3-P4-C6-C7 128° | 2.1 |
| 3 | C1-C2-C3-P4 179°; C2-C3-P4-C5 77°; C3-P4-C6-C7 128° | 2.4 |
| 4 | C1-C2-C3-P4 67°; C2-C3-P4-C5 173°; C3-P4-C6-C7 -47° | 3.7 |
| 5 | C1-C2-C3-P4 178°; C2-C3-P4-C5 74°; C3-P4-C6-C7 -175° | 3.9 |

COCNC(=O)[C@@H](N)c1ccc([N+](=O)[O-])cc1:

| conformer | shape | ΔE (kJ/mol) |
| --- | --- | --- |
| 1 | C1-O2-C3-N4 70°; O2-C3-N4-C5 -100°; C3-N4-C5-O6 -5°; N4-C5-C7-N8 -155°; C5-C7-N8-H25 -35° | 0.0 |
| 2 | C1-O2-C3-N4 175°; O2-C3-N4-C5 -92°; C3-N4-C5-O6 -9°; N4-C5-C7-N8 -27°; C5-C7-N8-H25 174° | 2.7 |
| 3 | C1-O2-C3-N4 -172°; O2-C3-N4-C5 90°; C3-N4-C5-O6 12°; N4-C5-C7-N8 -22°; C5-C7-N8-H25 172° | 3.8 |
| 4 | C1-O2-C3-N4 -177°; O2-C3-N4-C5 91°; C3-N4-C5-O6 9°; N4-C5-C7-N8 19°; C5-C7-N8-H25 -161°; hydrogen bond N4-H···N8 2.14 Å | 8.2 |
| 5 | C1-O2-C3-N4 63°; O2-C3-N4-C5 71°; C3-N4-C5-O6 173°; N4-C5-C7-N8 140°; C5-C7-N8-H25 161° | 11.5 |